Enthalpies of isomers of C6H6O2, calculated (gas phase, 298.15 K, from a machine-learned potential, ±0.016 eV)

isomer,ΔH relative to the lowest isomer listed (eV)
Cc1cc(=O)cco1,0.000
CC(=O)c1ccoc1,0.080
O=C1C=CC=C[C@H]1O,0.367
CC#CC(=O)CC=O,1.580
O=CC=C=CCC=O,1.633
C#CCC(C=O)C=O,1.907
CC#CC(=O)[C@H]1CO1,2.543
C#CCC(O)(O)C#C,2.944